# Calculated conformers of CNc1ccc(NC(=O)N[C@H]2C[C@H]2OC)c(C)c1Cl (gas phase, atoms numbered as in the SMILES, hydrogens last, from a machine-learned potential, ±0.4 kJ/mol)

conformer	shape	relative energy (kJ/mol)
1	C1-N2-C3-C4 -16°; C5-C6-N7-C8 -110°; C6-N7-C8-O9 -177°; N7-C8-N10-C11 -167°; C8-N10-C11-C12 79°	0.0
2	C1-N2-C3-C4 -14°; C5-C6-N7-C8 -113°; C6-N7-C8-O9 -164°; N7-C8-N10-C11 -168°; C8-N10-C11-C12 71°	0.1
3	C1-N2-C3-C4 -17°; C5-C6-N7-C8 -3°; C6-N7-C8-O9 2°; N7-C8-N10-C11 40°; C8-N10-C11-C12 -154°; hydrogen bond N7-H···O14 2.02 Å	5.4
4	C1-N2-C3-C4 -18°; C5-C6-N7-C8 -3°; C6-N7-C8-O9 -1°; N7-C8-N10-C11 6°; C8-N10-C11-C12 72°	8.2
5	C1-N2-C3-C4 17°; C5-C6-N7-C8 -28°; C6-N7-C8-O9 2°; N7-C8-N10-C11 12°; C8-N10-C11-C12 71°	10.7